## Bond dissociation enthalpies of CSc1cc(C=O)no1 (computed, gas phase, 298.15 K, ±0.5 kcal/mol)

bond	radicals formed	bond dissociation enthalpy (kcal/mol)
C-S	methyl radical ([CH3]) + O=Cc1cc([S])on1	67.4
C-H	CSc1cc([C]=O)no1 + hydrogen atom ([H])	93.0
C-S	C[S] + O=Cc1c[c]on1	93.4
C-H	[CH2]Sc1cc(C=O)no1 + hydrogen atom ([H])	96.1
C-C	CSc1c[c]no1 + formyl radical ([CH]=O)	100.7
C-H	CSc1[c]c(C=O)no1 + hydrogen atom ([H])	122.9